Molecules relaxed and distorted, calculated positions (Å). Atoms in the order of the SMILES, hydrogens last

## O=C(O)[C@H]1CC[C@@H](c2ccco2)C1

896.3 kJ/mol higher:
Positions:
O1 1.800 -3.100 0.707
C2 2.046 -2.146 -0.178
O3 3.496 -1.804 -0.317
C4 1.009 -1.377 -1.244
C5 -0.363 -1.828 -1.290
C6 -1.104 -1.107 -0.125
C7 -0.434 0.284 -0.581
C8 -1.071 1.500 0.356
C9 -1.629 2.675 0.161
C10 -1.965 3.266 1.473
C11 -0.933 2.394 2.319
O12 -0.685 1.255 1.637
C13 0.911 0.061 -0.436
H14 3.947 -2.289 0.154
H15 1.557 -1.370 -2.151
H16 -0.200 -3.047 -0.871
H17 -0.612 -1.794 -2.180
H18 -0.887 -1.147 0.865
H19 -2.133 -1.125 -0.541
H20 -0.811 0.473 -1.601
H21 -1.999 2.950 -0.767
H22 -2.159 4.160 1.544
H23 -0.799 2.477 3.576
H24 1.586 0.144 0.283
H25 1.605 0.644 -1.205

Relaxed:
Positions:
O1 1.798 -2.941 0.644
C2 2.095 -2.136 -0.200
O3 3.375 -1.759 -0.417
C4 1.148 -1.395 -1.100
C5 -0.269 -1.994 -1.086
C6 -1.088 -1.049 -0.212
C7 -0.517 0.328 -0.570
C8 -0.930 1.427 0.336
C9 -1.667 2.554 0.162
C10 -1.744 3.194 1.442
C11 -1.046 2.407 2.292
O12 -0.541 1.324 1.640
C13 0.998 0.068 -0.592
H14 3.911 -2.242 0.225
H15 1.580 -1.401 -2.100
H16 -0.268 -3.017 -0.720
H17 -0.668 -1.994 -2.101
H18 -0.898 -1.250 0.843
H19 -2.160 -1.116 -0.388
H20 -0.854 0.595 -1.575
H21 -2.104 2.884 -0.764
H22 -2.249 4.110 1.690
H23 -0.821 2.470 3.341
H24 1.381 0.158 0.424
H25 1.539 0.778 -1.213

## C=CO[C@H](/C=C/[S@@](C)=O)C(=C)C

Relaxed:
Positions:
C1 -0.225 -3.315 0.654
C2 -0.473 -2.231 1.386
O3 -0.310 -0.928 1.044
C4 0.209 -0.658 -0.251
C5 0.591 0.790 -0.296
C6 0.338 1.670 0.667
S7 0.763 3.371 0.403
C8 1.900 3.495 1.791
O9 1.578 3.439 -0.832
C10 -0.800 -0.940 -1.347
C11 -0.395 -1.438 -2.514
C12 -2.219 -0.567 -1.051
H13 -0.407 -4.279 1.102
H14 0.131 -3.283 -0.363
H15 -0.849 -2.299 2.397
H16 1.103 -1.266 -0.418
H17 1.082 1.134 -1.200
H18 -0.172 1.425 1.590
H19 2.278 4.514 1.800
H20 2.708 2.783 1.640
H21 1.359 3.287 2.714
H22 -1.085 -1.579 -3.335
H23 0.640 -1.707 -2.682
H24 -2.626 -1.212 -0.272
H25 -2.835 -0.663 -1.941
H26 -2.282 0.459 -0.686

120.8 kJ/mol higher:
Positions:
C1 -0.225 -3.315 0.654
C2 -0.473 -2.231 1.386
O3 -0.310 -0.928 1.044
C4 0.209 -0.658 -0.251
C5 0.493 0.721 -0.116
C6 0.338 1.670 0.667
S7 0.763 3.371 0.403
C8 1.900 3.495 1.791
O9 1.578 3.439 -0.832
C10 -0.800 -0.940 -1.347
C11 -0.395 -1.438 -2.514
C12 -2.219 -0.567 -1.051
H13 -0.407 -4.279 1.102
H14 0.131 -3.283 -0.363
H15 -0.849 -2.299 2.397
H16 1.103 -1.266 -0.418
H17 1.082 1.134 -1.200
H18 -0.172 1.425 1.590
H19 2.278 4.514 1.800
H20 2.708 2.783 1.640
H21 1.359 3.287 2.714
H22 -1.085 -1.579 -3.335
H23 0.640 -1.707 -2.682
H24 -2.626 -1.212 -0.272
H25 -2.835 -0.663 -1.941
H26 -2.282 0.459 -0.686